A distorted molecule, computed positions (Å), displacements from the relaxed shape (Å), forces (eV/Å, ±0.009) and work on the way back, half of force times distance (eV). Atoms in the order of the SMILES, hydrogens last

# C=C[C@@H](O/C=C/C)C1CC1

24
positions, displacements, forces, work
C -0.995 -1.819 1.696 -0.015 0.002 0.006 -0.137 -0.306 -0.040 -0.001
C -0.596 -0.573 1.461 -0.034 0.002 -0.020 1.067 -0.397 -0.147 0.017
C 0.510 -0.212 0.476 0.034 -0.011 0.011 -2.298 1.064 0.229 0.044
O 0.018 0.942 -0.280 -0.038 0.018 0.020 0.591 -0.313 -0.003 0.014
C -0.875 0.738 -1.306 -0.017 0.023 -0.020 1.312 1.018 1.137 0.011
C -1.422 -0.385 -1.669 0.036 0.037 -0.027 -1.397 -2.511 -0.173 0.069
C -2.426 -0.474 -2.787 0.008 -0.004 -0.010 0.134 0.589 0.104 0.001
C 1.766 0.159 1.166 -0.002 -0.024 0.018 0.715 2.182 -0.572 0.032
C 2.783 1.060 0.467 0.009 0.007 0.010 -0.060 -0.324 -0.436 0.004
C 2.002 1.615 1.602 0.011 0.029 -0.027 1.484 -1.974 1.554 0.041
H -1.711 -2.058 2.471 -0.021 0.000 0.002 -0.020 0.106 -0.034 0.000
H -0.628 -2.664 1.120 -0.012 -0.023 0.037 0.040 0.158 0.000 0.002
H -0.941 0.237 2.071 -0.011 -0.007 -0.019 -0.222 0.365 0.140 0.001
H 0.679 -1.027 -0.182 0.018 0.017 0.025 0.156 -0.809 -0.816 0.016
H -1.070 1.668 -1.812 -0.007 0.024 -0.011 -0.033 0.201 -0.067 -0.003
H -1.284 -1.325 -1.105 -0.015 0.015 0.000 0.178 0.741 -0.320 -0.004
H -3.411 -0.806 -2.449 0.003 0.006 -0.009 0.156 0.017 0.114 0.000
H -2.547 0.523 -3.230 0.012 0.009 -0.002 -0.031 -0.341 -0.119 0.002
H -2.092 -1.178 -3.542 0.011 -0.022 0.014 0.012 -0.008 -0.229 0.001
H 2.163 -0.598 1.785 0.007 0.011 0.012 0.293 -0.656 0.578 -0.001
H 3.839 0.834 0.590 0.021 0.010 -0.015 -0.256 0.055 0.146 0.004
H 2.527 1.421 -0.525 0.017 -0.011 -0.007 -0.045 -0.129 0.188 0.000
H 2.505 1.740 2.574 0.000 0.019 0.006 -0.222 -0.060 -0.645 0.003
H 1.233 2.278 1.437 0.010 -0.033 0.030 -1.420 1.330 -0.586 0.038

Sum of the work: 0.291 eV. Energy above the relaxed shape: 0.289 eV